Conformers (computed, gas phase, atoms numbered as in the SMILES, hydrogens last, ±0.4 kJ/mol)

S=C(Cc1ccncc1)OCOc1ccccc1

{"conformer": "1", "shape": "S1-C2-C3-C4 109°; C2-C3-C4-C5 99°; S1-C2-O10-C11 -7°; C2-O10-C11-O12 -169°; O10-C11-O12-C13 76°", "relative_energy_kj_per_mol": 0.0}
{"conformer": "2", "shape": "S1-C2-C3-C4 109°; C2-C3-C4-C5 -81°; S1-C2-O10-C11 -8°; C2-O10-C11-O12 -161°; O10-C11-O12-C13 73°", "relative_energy_kj_per_mol": 0.4}
{"conformer": "3", "shape": "S1-C2-C3-C4 99°; C2-C3-C4-C5 -83°; S1-C2-O10-C11 -16°; C2-O10-C11-O12 -78°; O10-C11-O12-C13 -65°", "relative_energy_kj_per_mol": 4.7}
{"conformer": "4", "shape": "S1-C2-C3-C4 -99°; C2-C3-C4-C5 -86°; S1-C2-O10-C11 2°; C2-O10-C11-O12 -178°; O10-C11-O12-C13 78°", "relative_energy_kj_per_mol": 7.9}
{"conformer": "5", "shape": "S1-C2-C3-C4 99°; C2-C3-C4-C5 -96°; S1-C2-O10-C11 -1°; C2-O10-C11-O12 180°; O10-C11-O12-C13 -77°", "relative_energy_kj_per_mol": 7.9}

BrC/C=C\c1cccc(C2CC2)c1

{"conformer": "1", "shape": "Br1-C2-C3-C4 -104°; C3-C4-C5-C6 -141°; C8-C9-C10-C11 148°", "relative_energy_kj_per_mol": 0.0}
{"conformer": "2", "shape": "Br1-C2-C3-C4 105°; C3-C4-C5-C6 142°; C8-C9-C10-C11 -38°", "relative_energy_kj_per_mol": 2.3}
{"conformer": "3", "shape": "Br1-C2-C3-C4 -105°; C3-C4-C5-C6 40°; C8-C9-C10-C11 -145°", "relative_energy_kj_per_mol": 3.5}
{"conformer": "4", "shape": "Br1-C2-C3-C4 -105°; C3-C4-C5-C6 -141°; C8-C9-C10-C11 71°", "relative_energy_kj_per_mol": 5.7}
{"conformer": "5", "shape": "Br1-C2-C3-C4 -105°; C3-C4-C5-C6 -143°; C8-C9-C10-C11 -117°", "relative_energy_kj_per_mol": 6.8}

COC(=O)N(c1nnn[nH]1)c1nnnc2ccncc12

{"conformer": "1", "shape": "C1-O2-C3-O4 4°; O2-C3-N5-C6 -178°; C3-N5-C6-N7 -179°; C3-N5-C11-N12 65°; hydrogen bond N10-H···O4 2.10 Å", "relative_energy_kj_per_mol": 0.0}
{"conformer": "2", "shape": "C1-O2-C3-O4 0°; O2-C3-N5-C6 2°; C3-N5-C6-N7 176°; C3-N5-C11-N12 77°", "relative_energy_kj_per_mol": 17.0}

OC[C@H]1O[C@H]1O

{"conformer": "1", "shape": "H7-O1-C2-C3 54°; O1-C2-C3-O4 -35°; O4-C5-O6-H12 54°; hydrogen bond O6-H···O1 1.93 Å", "relative_energy_kj_per_mol": 0.0}
{"conformer": "2", "shape": "H7-O1-C2-C3 -59°; O1-C2-C3-O4 70°; O4-C5-O6-H12 -85°", "relative_energy_kj_per_mol": 15.7}
{"conformer": "3", "shape": "H7-O1-C2-C3 68°; O1-C2-C3-O4 -145°; O4-C5-O6-H12 -83°", "relative_energy_kj_per_mol": 16.7}

CC(C)c1cnc(S(C)(=O)=O)cn1

{"conformer": "1", "shape": "C1-C2-C4-C5 -118°; N6-C7-S8-C9 50°", "relative_energy_kj_per_mol": 0.0}
{"conformer": "2", "shape": "C1-C2-C4-C5 108°; N6-C7-S8-C9 48°", "relative_energy_kj_per_mol": 3.3}

CC(=O)NC[SiH2]OC(C)=O

{"conformer": "1", "shape": "C1-C2-N4-C5 179°; C2-N4-C5-Si6 152°; N4-C5-Si6-O7 78°; C5-Si6-O7-C8 -65°; Si6-O7-C8-C9 -175°; hydrogen bond N4-H···O10 2.09 Å", "relative_energy_kj_per_mol": 0.0}
{"conformer": "2", "shape": "C1-C2-N4-C5 -178°; C2-N4-C5-Si6 145°; N4-C5-Si6-O7 78°; C5-Si6-O7-C8 -64°; Si6-O7-C8-C9 -174°; hydrogen bond N4-H···O10 2.08 Å", "relative_energy_kj_per_mol": 0.0}
{"conformer": "3", "shape": "C1-C2-N4-C5 180°; C2-N4-C5-Si6 82°; N4-C5-Si6-O7 -64°; C5-Si6-O7-C8 -62°; Si6-O7-C8-C9 168°", "relative_energy_kj_per_mol": 5.4}
{"conformer": "4", "shape": "C1-C2-N4-C5 -179°; C2-N4-C5-Si6 -87°; N4-C5-Si6-O7 168°; C5-Si6-O7-C8 61°; Si6-O7-C8-C9 178°", "relative_energy_kj_per_mol": 11.0}